**Heats of reaction, computed (gas phase, 298.15 K, ±0.6 to 1.3 kcal/mol)**

reaction	ΔH (kcal/mol)	Gibbs energy of reaction (kcal/mol)
CSc1nc(O)cs1 + hydrogen peroxide, OO ⇌ CS(=O)c1nc(O)cs1 + water, O	-47.8	-46.2
CSc1nc(O)cs1 + chlorine, ClCl ⇌ Oc1csc(SCCl)n1 + hydrogen chloride, Cl	-25.3	-24.5
CSc1nc(O)cs1 + chlorine, ClCl ⇌ CSc1nc(O)c(Cl)s1 + hydrogen chloride, Cl	-23.4	-23.1
CSc1nc(O)cs1 + nitric acid, O[N+](=O)[O-] ⇌ CSc1nc(O)c([N+](=O)[O-])s1 + water, O	-30.3	-28.3
CN(c1nnno1)[Si](C)(C)CN(C(=O)c1c[nH]nn1)C(N)B(O)O + nitric acid, O[N+](=O)[O-] ⇌ CN(c1nnno1)[Si](C)(C)CN(C(=O)c1nn[nH]c1[N+](=O)[O-])C(N)B(O)O + water, O	-19.7	-18.2
CN(c1nnno1)[Si](C)(C)CN(C(=O)c1c[nH]nn1)C(N)B(O)O + chlorine, ClCl ⇌ CN(c1nnno1)[Si](C)(C)C(Cl)N(C(=O)c1c[nH]nn1)C(N)B(O)O + hydrogen chloride, Cl	-28.4	-27.7
CN(c1nnno1)[Si](C)(C)CN(C(=O)c1c[nH]nn1)C(N)B(O)O + chlorine, ClCl ⇌ CN(c1nnno1)[Si](C)(C)CN(C(=O)c1nn[nH]c1Cl)C(N)B(O)O + hydrogen chloride, Cl	-26.5	-25.1
CN(c1nnno1)[Si](C)(C)CN(C(=O)c1c[nH]nn1)C(N)B(O)O + chlorine, ClCl ⇌ C[Si](C)(CN(C(=O)c1c[nH]nn1)C(N)B(O)O)N(CCl)c1nnno1 + hydrogen chloride, Cl	-26.3	-25.9
CN(c1nnno1)[Si](C)(C)CN(C(=O)c1c[nH]nn1)C(N)B(O)O + methane, C ⇌ CN(c1nnno1)[Si](C)(C)CN(C=O)C(N)B(O)O + Cc1c[nH]nn1	6.4	2.9
CN(c1nnno1)[Si](C)(C)CN(C(=O)c1c[nH]nn1)C(N)B(O)O + water, O ⇌ CN(c1nnno1)[Si](C)(C)CNC(N)B(O)O + O=C(O)c1c[nH]nn1	11.7	8.5
CC(=O)OC1CN(Br)CCO1 + methane, C ⇌ ethane, CC + O=COC1CN(Br)CCO1	10.4	10.1
CC(=O)OC1CN(Br)CCO1 + chlorine, ClCl ⇌ CC(=O)OC1(Cl)CN(Br)CCO1 + hydrogen chloride, Cl	-27.5	-26.4
CC(=O)OC1CN(Br)CCO1 + chlorine, ClCl ⇌ CC(=O)OC1OCCN(Br)C1Cl + hydrogen chloride, Cl	-27.1	-26.4
CC(=O)OC1CN(Br)CCO1 + water, O ⇌ acetic acid, CC(=O)O + OC1CN(Br)CCO1	0.2	-1.0